Isomers of C16H13N, computed (isolated molecules, 298.15 K, ±1.1 kJ/mol):

| isomer | relative enthalpy (kJ/mol) |
| --- | --- |
| CC#C/C=C\c1cccc(-c2ccncc2)c1 | 0 |
| CC#C/C=C/c1cccc(-c2ccncc2)c1 | 2 |